Conformers, computed (isolated molecules, atoms numbered as in the SMILES, hydrogens last, from a machine-learned potential, ±0.1 kcal/mol)

FC(F)[C@H]1CCC[C@H]2CCCO[C@@H]2N1:

| conformer | shape | energy above the lowest (kcal/mol) |
| --- | --- | --- |
| 1 | F1-C2-C4-C5 -179°; C7 on C8 equatorial; N14 on C13 equatorial | 0.00 |
| 2 | F1-C2-C4-C5 -58°; C7 on C8 equatorial; N14 on C13 equatorial | 0.29 |
| 3 | F1-C2-C4-C5 176°; C7 on C8 equatorial; N14 on C13 equatorial | 2.37 |
| 4 | F1-C2-C4-C5 59° | 2.40 |
| 5 | F1-C2-C4-C5 -70°; C7 on C8 equatorial; N14 on C13 equatorial | 3.76 |

FC(F)[C@H]1CCC[C@@H]2CCCO[C@H]2N1:

| conformer | shape | energy above the lowest (kcal/mol) |
| --- | --- | --- |
| 1 | F1-C2-C4-C5 174°; C7 on C8 equatorial; N14 on C13 equatorial | 0.00 |
| 2 | F1-C2-C4-C5 -63°; C7 on C8 equatorial; N14 on C13 equatorial | 0.86 |
| 3 | F1-C2-C4-C5 179°; C7 on C8 equatorial; N14 on C13 equatorial | 1.82 |
| 4 | F1-C2-C4-C5 -68°; C7 on C8 equatorial; N14 on C13 equatorial | 2.54 |
| 5 | F1-C2-C4-C5 -67°; C7 on C8 equatorial; N14 on C13 equatorial | 3.67 |

FC(F)[C@H]1CCC[C@@H]2CCCO[C@@H]2N1:

| conformer | shape | energy above the lowest (kcal/mol) |
| --- | --- | --- |
| 1 | F1-C2-C4-C5 63°; C7 on C8 axial; N14 on C13 equatorial | 0.00 |
| 2 | F1-C2-C4-C5 -179°; C7 on C8 axial; N14 on C13 equatorial | 1.23 |
| 3 | F1-C2-C4-C5 -52°; C7 on C8 axial; N14 on C13 equatorial | 2.23 |
| 4 | F1-C2-C4-C5 64° | 3.05 |
| 5 | F1-C2-C4-C5 -62° | 3.39 |

O=C(CCl)NCOc1ccccc1:

| conformer | shape | energy above the lowest (kcal/mol) |
| --- | --- | --- |
| 1 | O1-C2-C3-Cl4 178°; O1-C2-N5-C6 -8°; C2-N5-C6-O7 -93°; N5-C6-O7-C8 -70°; C6-O7-C8-C9 -8° | 0.00 |
| 2 | O1-C2-C3-Cl4 -180°; O1-C2-N5-C6 8°; C2-N5-C6-O7 93°; N5-C6-O7-C8 179°; C6-O7-C8-C9 3° | 0.31 |
| 3 | O1-C2-C3-Cl4 -108°; O1-C2-N5-C6 -168°; C2-N5-C6-O7 76°; N5-C6-O7-C8 -179°; C6-O7-C8-C9 -179° | 3.42 |

CO[C@H](N)C(=O)NCc1ccc(C#N)cc1:

| conformer | shape | energy above the lowest (kcal/mol) |
| --- | --- | --- |
| 1 | C1-O2-C3-N4 -67°; O2-C3-N4-H21 -71°; O2-C3-C5-O6 171°; C3-C5-N7-C8 179°; C5-N7-C8-C9 -90° | 0.00 |
| 2 | C1-O2-C3-N4 -68°; O2-C3-N4-H21 172°; O2-C3-C5-O6 168°; C3-C5-N7-C8 178°; C5-N7-C8-C9 -90° | 0.00 |
| 3 | C1-O2-C3-N4 -68°; O2-C3-N4-H21 173°; O2-C3-C5-O6 -178°; C3-C5-N7-C8 180°; C5-N7-C8-C9 93° | 0.05 |
| 4 | C1-O2-C3-N4 -157°; O2-C3-N4-H21 66°; O2-C3-C5-O6 -32°; C3-C5-N7-C8 179°; C5-N7-C8-C9 91° | 1.04 |
| 5 | C1-O2-C3-N4 -168°; O2-C3-N4-H21 60°; O2-C3-C5-O6 -142°; C3-C5-N7-C8 -173°; C5-N7-C8-C9 85° | 1.26 |

CC(=O)[C@H]1CCC[C@H](O)C1:

| conformer | shape | energy above the lowest (kcal/mol) |
| --- | --- | --- |
| 1 | C1-C2-C4-C5 69°; C7-C8-O9-H22 178°; C2 on C4 equatorial; O9 on C8 axial | 0.00 |
| 2 | C1-C2-C4-C5 49°; C7-C8-O9-H22 176°; C2 on C4 axial; O9 on C8 equatorial | 0.20 |
| 3 | C1-C2-C4-C5 71°; C7-C8-O9-H22 171°; C2 on C4 axial; O9 on C8 equatorial | 0.85 |
| 4 | C1-C2-C4-C5 -37°; C7-C8-O9-H22 -179°; C2 on C4 equatorial; O9 on C8 axial | 1.03 |
| 5 | C1-C2-C4-C5 78°; C7-C8-O9-H22 66°; C2 on C4 axial; O9 on C8 equatorial | 1.09 |